Calculated positions (Å), relaxed positions (Å), forces (kcal/mol/Å, ±0.2) and work on the way back, half of force times distance (kcal/mol), distorted molecules. Atoms in the order of the SMILES, hydrogens last

# C/C(=N\O)C(=O)O

Positions:
C1 -0.240 0.518 -1.284
C2 0.038 -0.099 -0.025
N3 -0.171 0.479 1.063
O4 -0.877 1.625 0.950
C5 0.763 -1.374 0.134
O6 1.097 -2.055 -0.851
O7 1.100 -1.819 1.352
H8 0.207 1.355 -1.501
H9 -1.305 0.522 -1.417
H10 0.073 -0.164 -2.151
H11 -1.055 1.944 1.828
H12 0.655 -1.072 1.953

Relaxed positions:
C1 -0.292 0.468 -1.360
C2 0.043 -0.081 -0.018
N3 -0.232 0.470 1.102
O4 -0.897 1.674 0.940
C5 0.767 -1.393 0.103
O6 1.090 -2.033 -0.858
O7 1.026 -1.795 1.351
H8 0.176 1.443 -1.487
H9 -1.368 0.614 -1.441
H10 0.051 -0.213 -2.131
H11 -1.036 1.968 1.844
H12 0.673 -1.122 1.952

Forces:
C1 -50.9 -142.2 -69.8
C2 32.5 -7.8 2.4
N3 -13.3 -3.1 67.6
O4 -6.8 21.4 -22.5
C5 42.1 -73.0 -62.4
O6 -21.1 39.3 40.6
O7 -47.6 73.7 35.5
H8 48.2 113.5 -9.6
H9 -14.8 17.2 -0.7
H10 -4.4 13.1 32.8
H11 4.1 -3.1 12.9
H12 31.9 -49.0 -26.8

Work:
C1 7.5
C2 0.0
N3 1.7
O4 0.7
C5 1.7
O6 0.4
O7 2.6
H8 4.2
H9 1.3
H10 0.1
H11 0.1
H12 1.5

Sum of the work: 21.9 kcal/mol. Energy above the relaxed shape: 21.8 kcal/mol

# O=CCC[C@H](Br)Oc1ccccc1

Positions:
O1 -3.437 0.623 -0.262
C2 -3.810 -0.515 -0.422
C3 -3.059 -1.727 0.048
C4 -1.763 -1.418 0.773
C5 -0.696 -0.774 -0.082
Br6 -0.098 -2.346 -2.054
O7 0.405 -0.569 0.719
C8 1.379 0.315 0.312
C9 1.400 0.951 -0.922
C10 2.441 1.835 -1.204
C11 3.443 2.078 -0.277
C12 3.409 1.427 0.954
C13 2.382 0.546 1.250
H14 -4.761 -0.720 -0.944
H15 -3.734 -2.286 0.702
H16 -2.892 -2.372 -0.819
H17 -1.956 -0.717 1.587
H18 -1.347 -2.327 1.205
H19 -1.034 0.137 -0.567
H20 0.645 0.761 -1.668
H21 2.461 2.329 -2.166
H22 4.245 2.765 -0.509
H23 4.181 1.609 1.687
H24 2.334 0.033 2.199

Relaxed positions:
O1 -3.437 0.623 -0.262
C2 -3.810 -0.515 -0.422
C3 -3.059 -1.727 0.048
C4 -1.763 -1.418 0.773
C5 -0.696 -0.774 -0.082
Br6 -0.236 -1.983 -1.599
O7 0.405 -0.569 0.719
C8 1.379 0.315 0.312
C9 1.400 0.951 -0.922
C10 2.441 1.835 -1.204
C11 3.443 2.078 -0.277
C12 3.409 1.427 0.954
C13 2.382 0.546 1.250
H14 -4.761 -0.720 -0.944
H15 -3.734 -2.286 0.702
H16 -2.892 -2.372 -0.819
H17 -1.956 -0.717 1.587
H18 -1.347 -2.327 1.205
H19 -1.034 0.137 -0.567
H20 0.645 0.761 -1.668
H21 2.461 2.329 -2.166
H22 4.245 2.765 -0.509
H23 4.181 1.609 1.687
H24 2.334 0.033 2.199

Forces:
O1 1.7 0.5 0.3
C2 -0.6 -0.3 -0.8
C3 0.0 -1.2 -1.7
C4 6.1 -14.9 -14.5
C5 18.1 2.4 29.3
Br6 -13.7 32.5 39.4
O7 -26.5 -16.4 -31.8
C8 9.7 7.9 -3.1
C9 -0.8 -1.2 -0.3
C10 -1.5 -0.5 -0.7
C11 0.2 -0.6 1.9
C12 0.0 1.1 -1.3
C13 -2.2 -1.7 1.1
H14 0.2 -0.1 0.3
H15 0.0 0.2 0.2
H16 1.6 0.1 -0.4
H17 2.1 2.4 -1.1
H18 -1.1 0.2 1.0
H19 6.0 -7.8 -17.9
H20 0.1 -1.5 -0.6
H21 -0.1 -0.4 0.3
H22 -0.2 -0.2 0.0
H23 0.4 -0.2 0.3
H24 0.4 -0.2 0.0

Work:
O1 0.0
C2 0.0
C3 0.0
C4 0.0
C5 0.0
Br6 15.8
O7 0.0
C8 0.0
C9 0.0
C10 0.0
C11 0.0
C12 0.0
C13 0.0
H14 0.0
H15 0.0
H16 0.0
H17 0.0
H18 0.0
H19 0.0
H20 0.0
H21 0.0
H22 0.0
H23 0.0
H24 0.0

Sum of the work: 15.8 kcal/mol. Energy above the relaxed shape: 24.5 kcal/mol